**Computed isomers (isolated molecules, 298.15 K)**

**C6H6N2O3 (±0.9 kJ/mol)**

{"isomer": "C=C[C@@H](O/C=C/C#N)[N+](=O)[O-]", "relative_enthalpy_kj_per_mol": 0.0}
{"isomer": "C=C[C@@H](O/C=C\\C#N)[N+](=O)[O-]", "relative_enthalpy_kj_per_mol": 3.9}

**C8H18N2O (±2 kJ/mol)**

{"isomer": "CC(C)NC(=O)NC(C)(C)C", "relative_enthalpy_kj_per_mol": 0.0}
{"isomer": "CC(=O)NCC[C@@H](C)N(C)C", "relative_enthalpy_kj_per_mol": 95.3}
{"isomer": "CC(=O)NCCCCN(C)C", "relative_enthalpy_kj_per_mol": 96.6}
{"isomer": "CN(C)/C(CC(C)(C)C)=N/O", "relative_enthalpy_kj_per_mol": 258.9}

**C11H10FNO2S (±3 kJ/mol)**

{"isomer": "CS[C@@H]1C(=O)NC(=O)[C@H]1c1ccc(F)cc1", "relative_enthalpy_kj_per_mol": 0.0}
{"isomer": "CS(=O)(=O)c1ccc(-c2ccc(F)cc2)[nH]1", "relative_enthalpy_kj_per_mol": 118.0}
{"isomer": "CO[C@@H](Sc1ccoc1)c1ccc(F)nc1", "relative_enthalpy_kj_per_mol": 212.1}
{"isomer": "C=C[C@@H](S/C=C\\[N+](=O)[O-])c1ccc(F)cc1", "relative_enthalpy_kj_per_mol": 461.3}

**C12H19NO3 (±1.1 kJ/mol)**

{"isomer": "CCO[C@@H](O)Cc1[nH]cc2c1CC[C@H]2OC", "relative_enthalpy_kj_per_mol": 0.0}
{"isomer": "CCO[C@@H](O)Cc1[nH]cc2c1CC[C@@H]2OC", "relative_enthalpy_kj_per_mol": 4.4}

**C11H16O2S (±1 kJ/mol)**

{"isomer": "C=C[C@@H](CC(C)=O)S/C=C\\CC(C)=O", "relative_enthalpy_kj_per_mol": 0.0}
{"isomer": "C=C[C@@H](CC(C)=O)S/C=C/CC(C)=O", "relative_enthalpy_kj_per_mol": 0.2}

**C8H12O5 (±1 kJ/mol)**

{"isomer": "COC/C=C/C(=O)OCC(=O)OC", "relative_enthalpy_kj_per_mol": 0.0}
{"isomer": "COC/C=C\\C(=O)OCC(=O)OC", "relative_enthalpy_kj_per_mol": 1.0}

**C9H14ClN3O (±1 kJ/mol)**

{"isomer": "C[C@@H]1CCc2nnoc2[C@]1(Cl)N(C)C", "relative_enthalpy_kj_per_mol": 0.0}
{"isomer": "C[C@@H]1CCc2nnoc2[C@@]1(Cl)N(C)C", "relative_enthalpy_kj_per_mol": 2.7}

**C10H15NS (±0.9 kJ/mol)**

{"isomer": "CC(C)(C)/C=N/Cc1cccs1", "relative_enthalpy_kj_per_mol": 0.0}
{"isomer": "CC(C)(C)/C=N\\Cc1cccs1", "relative_enthalpy_kj_per_mol": 32.6}